Conformers of C[C@H]1CC[C@@H]2[C@H]3C[C@@H](CN)S[C@H]3C[C@@H]([Si](C)(C)C)[C@@H]2C1, computed (gas phase, atoms numbered as in the SMILES, hydrogens last, ±0.1 kcal/mol)

{"conformer": "1", "shape": "C7-C8-C9-N10 60°; C8-C9-N10-H36 67°; C13-C14-Si15-C16 81°; C1 on C2 equatorial; C6 on C5 equatorial; C14 on C19 axial; C4 on C5 axial; C7 on C6 axial; S11 on C12 equatorial; Si15 on C14 equatorial; C20 on C19 equatorial", "energy_above_the_lowest_kcal_per_mol": 0.00}
{"conformer": "2", "shape": "C7-C8-C9-N10 178°; C8-C9-N10-H36 -60°; C13-C14-Si15-C16 -155°; C1 on C2 equatorial; C6 on C5 equatorial; C14 on C19 axial; C4 on C5 axial; C7 on C6 axial; S11 on C12 equatorial; Si15 on C14 equatorial; C20 on C19 equatorial", "energy_above_the_lowest_kcal_per_mol": 0.84}
{"conformer": "3", "shape": "C7-C8-C9-N10 -66°; C8-C9-N10-H36 71°; C13-C14-Si15-C16 -38°; C1 on C2 equatorial; C6 on C5 equatorial; C14 on C19 axial; C4 on C5 axial; C7 on C6 axial; S11 on C12 equatorial; Si15 on C14 equatorial; C20 on C19 equatorial", "energy_above_the_lowest_kcal_per_mol": 1.58}
{"conformer": "4", "shape": "C7-C8-C9-N10 -178°; C8-C9-N10-H36 69°; C13-C14-Si15-C16 -38°; C1 on C2 equatorial; C6 on C5 equatorial; C14 on C19 axial; C4 on C5 axial; C7 on C6 axial; S11 on C12 equatorial; Si15 on C14 equatorial; C20 on C19 equatorial", "energy_above_the_lowest_kcal_per_mol": 2.45}